**Geometry, computed (isolated molecules, Å, at the energy minimum)**

35
C12H19FN2O
C -3.0989 0.7719 2.2165
H 0.6062 -3.1811 0.1500
N -0.5052 2.8277 -0.5806
C -3.1556 0.7196 0.6978
C -0.5489 -0.8476 -0.2245
H 2.6614 -0.9201 1.0970
H 1.6481 1.7888 -2.0732
O -1.9910 0.0627 2.7333
C 3.0452 -0.5601 -1.7027
F 0.8732 -0.5208 -2.5596
C 1.4375 1.2695 -1.1376
H -1.0187 -1.3266 -1.0874
H -1.1931 0.5159 2.4471
N -1.9637 1.2862 0.1018
H 1.3955 0.2815 1.3665
H -3.2455 -0.3118 0.3616
C -1.7159 2.6098 -0.1200
C 1.1926 -2.5875 -0.5526
C 1.5846 -0.7552 1.0890
H 3.3991 0.1114 -2.4834
H 2.2374 -2.8695 -0.4303
H 3.1383 -1.5818 -2.0610
H -3.9886 0.2982 2.6276
H -2.4630 3.3638 0.0668
C -0.8065 0.6161 -0.2384
H 0.8778 -2.8443 -1.5630
H 1.1475 -1.3970 1.8553
H -4.0238 1.2732 0.3395
H 3.6791 -0.4312 -0.8274
H 2.1891 1.5975 -0.4147
C 0.0647 1.5782 -0.6571
H -0.9514 -1.3197 0.6745
H -3.0825 1.8149 2.5456
C 1.6013 -0.2299 -1.3860
C 0.9738 -1.1027 -0.2706

Structure: CC1(C)Cc2c(ncn2CCO)C[C@]1(C)F

19
C5H10O2SSi
O 1.6391 0.4630 1.1658
H -0.2101 2.1079 -2.4710
H 1.3474 -1.7182 -0.4391
H 1.6165 -0.9911 -2.0621
H -0.5041 1.6313 -0.1409
C 1.9052 -0.9822 -1.0125
H -2.3387 0.3135 3.2314
C -0.9541 -0.4750 -0.2777
C -0.2342 0.7463 -0.7191
H -0.7298 1.7159 2.1564
C -0.3251 1.0484 -2.1912
Si -1.0452 0.3213 2.5110
C -1.2870 -0.7391 0.9950
H -0.0263 -0.2411 3.4101
H -1.7844 -1.6922 1.1576
S 1.5894 0.6337 -0.3035
H 2.9738 -1.1509 -0.9076
O -0.4689 0.1987 -3.0373
H -1.1633 -1.1901 -1.0652

Structure: C[S@](=O)[C@@H](C=O)/C=C\[SiH3]

22
C5H9Cl2N3O2S
H 0.7510 2.0249 -3.0042
H -1.4684 1.7635 -2.4155
H -0.5821 -0.3401 3.2623
H 1.1231 0.0060 0.9146
Cl -3.0977 1.2147 -0.6126
S -0.6745 1.5752 1.0491
C -1.3160 0.9480 -0.5304
H -0.6179 -2.9891 -0.2495
O 2.6713 1.1747 -2.0073
H 0.9038 -2.0742 -0.3239
N 1.4269 0.9923 -1.3534
N -0.8021 1.6142 -1.6788
N 0.2980 -0.3889 2.7666
O -1.0365 -0.4203 -0.6090
H 0.3534 -2.7700 1.2219
C 0.1475 -0.0302 1.3957
C -0.6953 -1.0292 0.5979
Cl -2.1981 -1.4333 1.5301
H 0.9778 0.1948 3.2300
C 0.0360 -2.3099 0.2902
H 3.2806 0.7331 -1.4136
C 0.5190 1.5438 -2.0602

Structure: C[C@]1(Cl)O[C@](Cl)(N/C=N/O)S[C@H]1N

22
C5H9Cl2N3O2S
S -0.1947 0.9037 -1.7421
N 2.5766 0.6184 -1.6172
C 1.3526 0.2299 -1.0023
C 1.2468 0.6470 0.4686
C 2.0891 -0.1992 1.3883
H 2.6873 0.2011 -2.5290
H 1.7491 -1.2322 1.3323
O -3.8896 -1.5357 0.8691
H 2.6494 1.6238 -1.6938
H 1.9907 0.1573 2.4096
Cl 1.7722 2.3702 0.6405
H -4.4281 -2.2855 1.1263
N -2.8971 -2.1408 0.0622
N -2.1845 0.1021 -0.0740
C -2.0783 -1.2446 -0.3378
H 1.2854 -0.8581 -1.0236
H -1.2713 -1.5695 -0.9761
Cl -1.6046 2.5759 0.2756
C -1.0295 0.9229 -0.1243
H -2.8604 0.3505 0.6322
O -0.0894 0.4989 0.8380
H 3.1283 -0.1362 1.0775

Structure: C[C@]1(Cl)O[C@](Cl)(N/C=N\O)S[C@H]1N

20
C7H10N2O
H 2.3739 0.2694 -1.5229
H 0.4745 2.6710 -1.0497
C -0.4812 0.6066 0.4903
H 2.2132 2.5719 -0.5178
O -1.0705 -0.3556 2.9512
C -1.4080 -1.5162 -1.4665
H -1.1248 0.8953 -0.3451
H -0.7522 1.2155 1.3480
C -0.6085 -1.8650 -0.2910
H 0.4330 -1.9328 -0.6092
N -2.0243 -1.2067 -2.3941
H -0.9185 -2.8356 0.0896
H -1.3113 -0.8744 3.7215
H 1.6840 0.5704 0.8562
N -1.0212 -1.3315 1.9480
C 1.2958 2.0461 -0.7313
C -0.7379 -0.8361 0.8049
C 0.9596 0.8453 0.1009
H 0.6343 0.3926 -2.0521
C 1.3901 0.6698 -1.3309

Structure: N#CC/C(CC1CC1)=N/O

44
C13H21N4O2PS3
H 2.1734 -0.1595 2.7544
H 5.3271 -0.7906 0.8664
N -0.5820 1.1709 -2.8577
H -2.9887 -2.3295 0.0768
H 4.2855 0.2389 -0.0941
H -5.6122 -0.2350 -1.2568
C 0.0409 0.8803 0.9970
H -0.3351 0.7617 -0.0166
N -0.1808 1.0046 -5.0470
H 0.7117 -2.0925 2.4705
C 1.9791 -0.4585 1.7222
H -4.8372 -1.8121 -1.3428
N -1.9827 -0.9406 -1.1279
H 3.5925 2.3719 0.3544
C -0.6724 -0.1277 -3.0107
H 3.6205 3.2262 1.9199
S -0.3901 -0.6025 -4.6074
S 4.6238 1.1045 2.0833
H -2.3437 2.1140 -1.0103
P -3.3107 0.0393 -1.7590
C 4.3926 -0.2318 0.8842
H -3.2460 1.3470 0.3249
H 0.6324 -1.8097 0.7243
C 3.2140 -1.1629 1.1748
C -0.8354 -1.0668 -1.8521
C 3.4061 2.2802 1.4296
O 2.0558 2.0024 1.6677
H -4.1099 2.1549 -1.0095
C -2.0623 -1.7609 0.0834
C 1.5756 0.8439 0.9934
H 1.9553 0.8546 -0.0356
C 0.7183 -1.3241 1.6984
H 3.5218 -1.9280 1.8899
N -0.3015 1.7788 -4.0397
H -0.3164 1.8381 1.3697
C -0.3928 -0.2967 1.8795
O 0.0818 -1.8323 -1.6072
C -4.7257 -0.7979 -0.9623
H -0.4026 0.0257 2.9238
S -2.0929 -0.8844 1.6615
H -4.6706 -0.8069 0.1257
C -3.2380 1.5544 -0.7424
H 2.9543 -1.6819 0.2472
H -1.2327 -2.4599 0.0560

Structure: CP(C)N(CS[C@H]1C[C@H]2CCSCO[C@@H]2C1)C(=O)c1nnns1